Distorted molecules, calculated positions (Å), relaxed positions (Å), forces (eV/Å, ±0.009) and work on the way back, half of force times distance (eV). Atoms in the order of the SMILES, hydrogens last

COc1ccc([C@H](N)CC(F)F)cc1:

C1: at (-2.32, 2.36, -2.96); relaxed (-2.33, 2.35, -2.98); force (-0.57, -1.46, -0.72); work (0.02)
O2: at (-1.05, 2.52, -2.42); relaxed (-1.04, 2.50, -2.41); force (0.79, 0.05, 0.37); work (0.01)
C3: at (-0.70, 1.66, -1.43); relaxed (-0.72, 1.65, -1.39); force (-1.27, -0.57, 0.23); work (0.02)
C4: at (0.54, 1.84, -0.83); relaxed (0.54, 1.84, -0.82); force (0.33, -0.44, 0.58); work (0.00)
C5: at (0.96, 1.04, 0.23); relaxed (0.96, 1.04, 0.22); force (-0.08, 0.64, -1.21); work (0.01)
C6: at (0.16, 0.01, 0.69); relaxed (0.13, 0.02, 0.71); force (-0.02, 0.66, 0.37); work (0.01)
C7: at (0.61, -0.86, 1.80); relaxed (0.61, -0.89, 1.82); force (0.50, -1.57, 1.03); work (0.03)
N8: at (1.22, -0.09, 2.91); relaxed (1.19, -0.09, 2.90); force (-1.68, 2.09, -2.02); work (0.04)
C9: at (1.69, -1.88, 1.32); relaxed (1.69, -1.85, 1.33); force (0.37, 2.48, 0.19); work (0.04)
C10: at (1.25, -2.74, 0.21); relaxed (1.23, -2.73, 0.20); force (-1.19, 1.58, -1.17); work (0.03)
F11: at (0.21, -3.52, 0.59); relaxed (0.19, -3.52, 0.61); force (-0.53, -0.27, 0.23); work (0.01)
F12: at (2.21, -3.53, -0.18); relaxed (2.24, -3.57, -0.17); force (1.81, -1.62, -0.52); work (0.06)
C13: at (-1.09, -0.13, 0.16); relaxed (-1.12, -0.15, 0.14); force (-2.06, -0.72, -1.42); work (0.05)
C14: at (-1.57, 0.65, -0.95); relaxed (-1.56, 0.65, -0.91); force (2.06, 0.07, 1.44); work (0.04)
H15: at (-2.42, 1.35, -3.46); relaxed (-2.44, 1.36, -3.43); force (-0.02, 0.92, 0.67); work (0.01)
H16: at (-3.11, 2.52, -2.24); relaxed (-3.11, 2.50, -2.24); force (0.03, -0.15, 0.10); work (0.00)
H17: at (-2.42, 3.09, -3.74); relaxed (-2.40, 3.11, -3.75); force (-0.01, 0.60, -0.48); work (0.01)
H18: at (1.17, 2.63, -1.21); relaxed (1.17, 2.63, -1.21); force (0.25, 0.32, -0.10); work (0.00)
H19: at (1.93, 1.20, 0.65); relaxed (1.93, 1.20, 0.67); force (0.37, 0.10, 0.23); work (0.00)
H20: at (-0.25, -1.46, 2.15); relaxed (-0.25, -1.49, 2.15); force (0.12, 0.22, -0.15); work (0.00)
H21: at (0.48, 0.55, 3.26); relaxed (0.49, 0.55, 3.26); force (0.84, -0.50, -0.21); work (0.00)
H22: at (1.45, -0.68, 3.64); relaxed (1.46, -0.70, 3.67); force (0.55, -1.51, 1.74); work (0.04)
H23: at (2.02, -2.47, 2.16); relaxed (2.01, -2.51, 2.15); force (0.13, -0.57, 0.51); work (0.01)
H24: at (2.56, -1.24, 1.01); relaxed (2.55, -1.28, 0.99); force (-0.60, -0.81, 0.01); work (0.02)
H25: at (0.94, -2.17, -0.70); relaxed (0.91, -2.18, -0.68); force (-0.10, -0.23, 0.79); work (0.01)
H26: at (-1.75, -0.95, 0.52); relaxed (-1.77, -0.93, 0.51); force (0.55, 0.77, -0.21); work (0.00)
H27: at (-2.54, 0.49, -1.32); relaxed (-2.54, 0.49, -1.33); force (-0.58, -0.10, -0.28); work (0.00)

Sum of the work: 0.46 eV. Energy above the relaxed shape: 0.43 eV

C=C[C@H](C=O)O/C=C/C#CC:

C1: at (0.74, -2.42, 1.18); relaxed (0.79, -2.43, 1.17); force (-0.37, -1.06, -0.27); work (0.00)
C2: at (1.05, -2.32, -0.10); relaxed (1.09, -2.35, -0.13); force (0.39, -0.81, -1.84); work (0.05)
C3: at (1.69, -1.11, -0.79); relaxed (1.68, -1.13, -0.78); force (0.04, -0.77, 0.75); work (0.01)
C4: at (3.12, -1.38, -1.22); relaxed (3.10, -1.47, -1.21); force (-0.08, -2.24, -1.17); work (0.10)
O5: at (3.31, -2.10, -2.20); relaxed (3.34, -2.14, -2.18); force (0.06, 1.26, 1.24); work (-0.01)
O6: at (1.81, -0.05, 0.12); relaxed (1.80, -0.02, 0.08); force (-1.61, 2.15, 0.20); work (0.04)
C7: at (0.68, 0.81, 0.27); relaxed (0.70, 0.76, 0.26); force (1.16, -1.41, -0.08); work (0.05)
C8: at (-0.56, 0.53, -0.17); relaxed (-0.54, 0.52, -0.17); force (0.65, 1.37, 0.26); work (0.00)
C9: at (-1.61, 1.49, 0.00); relaxed (-1.59, 1.45, 0.07); force (2.45, -2.46, -0.41); work (0.06)
C10: at (-2.50, 2.24, 0.24); relaxed (-2.51, 2.22, 0.26); force (-1.90, 1.65, 0.68); work (0.00)
C11: at (-3.59, 3.15, 0.51); relaxed (-3.61, 3.15, 0.49); force (-0.97, -0.05, 0.46); work (0.01)
H12: at (0.89, -1.62, 1.81); relaxed (0.92, -1.58, 1.82); force (0.28, 1.40, 1.27); work (0.04)
H13: at (0.31, -3.33, 1.58); relaxed (0.39, -3.34, 1.58); force (0.05, 0.12, -0.14); work (0.00)
H14: at (0.87, -3.19, -0.75); relaxed (0.96, -3.20, -0.79); force (0.23, 0.59, 0.18); work (0.00)
H15: at (1.14, -0.88, -1.70); relaxed (1.11, -0.86, -1.68); force (-0.11, 0.32, 0.14); work (0.01)
H16: at (3.94, -1.06, -0.56); relaxed (3.89, -1.06, -0.55); force (-0.28, 0.21, -0.23); work (0.01)
H17: at (0.99, 1.68, 0.84); relaxed (0.95, 1.65, 0.82); force (-0.30, -0.19, -0.21); work (0.01)
H18: at (-0.73, -0.38, -0.71); relaxed (-0.79, -0.39, -0.69); force (-0.34, -0.39, -0.17); work (0.01)
H19: at (-3.42, 4.08, -0.01); relaxed (-3.44, 4.09, -0.04); force (0.00, 0.37, -0.15); work (0.00)
H20: at (-4.52, 2.70, 0.09); relaxed (-4.54, 2.73, 0.14); force (0.50, 0.38, 0.49); work (0.01)
H21: at (-3.73, 3.39, 1.59); relaxed (-3.71, 3.38, 1.55); force (0.15, -0.45, -1.02); work (0.02)

Sum of the work: 0.41 eV. Energy above the relaxed shape: 0.41 eV